# Calculated electron affinities of radicals (isolated molecules, 298.15 K, from a machine-learned potential, ±2 kJ/mol)

| radical | anion | electron affinity (kJ/mol) |
| --- | --- | --- |
| N=C([O])CN | N=C([O-])CN | 285 |
| COC1C[CH]C(=O)C(CN)C1 | COC1C[CH-]C(=O)C(CN)C1 | 188 |
| COC1CCC(=O)[C](CN)C1 | COC1CCC(=O)[C-](CN)C1 | 181 |
| COC1CCC(=O)C(C[NH])C1 | COC1CCC(=O)C(C[NH-])C1 | 128 |
| C1=N[N]C2=C1NCC2 | c1n[n-]c2c1NCC2 | 195 |
| c1n[nH]c2c1[N]CC2 | c1n[nH]c2c1[N-]CC2 | 90 |
| O=C[CH]C(=O)c1ccc(F)cc1 | O=C[CH-]C(=O)c1ccc(F)cc1 | 302 |